Bond strengths (calculated, gas phase, 298.15 K, ±0.5 kcal/mol)

C=CC1C=C(COC)C1:

bond	radicals formed	bond dissociation enthalpy (kcal/mol)
C-C	vinyl radical, [CH]=C + COCC1=C[CH]C1	92.4
C-C	C=CC1C=[C]C1 + [CH2]OC	99.6
C-O	[CH2]C1=CC(C=C)C1 + methoxy radical, C[O]	69.8
C-O	C=CC1C=C(C[O])C1 + methyl radical, [CH3]	84.3
C-H	[CH]=CC1C=C(COC)C1 + hydrogen atom, [H]	111.5
C-H	C=[C]C1C=C(COC)C1 + hydrogen atom, [H]	108.3
C-H	C=C[C]1C=C(COC)C1 + hydrogen atom, [H]	79.6
C-H	C=CC1[C]=C(COC)C1 + hydrogen atom, [H]	111.5
C-H	C=CC1C=C([CH]OC)C1 + hydrogen atom, [H]	81.3
C-H	[CH2]OCC1=CC(C=C)C1 + hydrogen atom, [H]	96.2
C-H	C=CC1[CH]C(COC)=C1 + hydrogen atom, [H]	91.7

C=CC1C=CC1:

bond	radicals formed	bond dissociation enthalpy (kcal/mol)
C-C	vinyl radical, [CH]=C + [CH]1C=CC1	92.0
C-H	[CH]=CC1C=CC1 + hydrogen atom, [H]	111.5
C-H	C=[C]C1C=CC1 + hydrogen atom, [H]	107.8
C-H	C=C[C]1C=CC1 + hydrogen atom, [H]	80.3
C-H	C=CC1[C]=CC1 + hydrogen atom, [H]	111.5
C-H	C=CC1C=[C]C1 + hydrogen atom, [H]	111.5
C-H	C=CC1[CH]C=C1 + hydrogen atom, [H]	90.6

C=CCC1=CC(CN)C1:

bond	radicals formed	bond dissociation enthalpy (kcal/mol)
C-C	vinyl radical, [CH]=C + [CH2]C1=CC(CN)C1	85.6
C-C	allyl radical, [CH2]C=C + NCC1C=[C]C1	88.9
C-C	C=CCC1=C[CH]C1 + [CH2]N	74.4
C-N	[CH2]C1C=C(CC=C)C1 + amino radical, [NH2]	85.2
C-H	[CH]=CCC1=CC(CN)C1 + hydrogen atom, [H]	111.6
C-H	C=[C]CC1=CC(CN)C1 + hydrogen atom, [H]	108.3
C-H	C=C[CH]C1=CC(CN)C1 + hydrogen atom, [H]	77.4
C-H	C=CCC1=[C]C(CN)C1 + hydrogen atom, [H]	111.5
C-H	C=CCC1=C[C](CN)C1 + hydrogen atom, [H]	90.4
C-H	C=CCC1=CC([CH]N)C1 + hydrogen atom, [H]	92.0
N-H	C=CCC1=CC(C[NH])C1 + hydrogen atom, [H]	99.9
C-H	C=CCC1=CC(CN)[CH]1 + hydrogen atom, [H]	91.8

C=CCC1C=C(C)C1:

bond	radicals formed	bond dissociation enthalpy (kcal/mol)
C-C	vinyl radical, [CH]=C + [CH2]C1C=C(C)C1	100.0
C-C	allyl radical, [CH2]C=C + CC1=C[CH]C1	67.1
C-C	C=CCC1C=[C]C1 + methyl radical, [CH3]	104.3
C-H	[CH]=CCC1C=C(C)C1 + hydrogen atom, [H]	111.1
C-H	C=[C]CC1C=C(C)C1 + hydrogen atom, [H]	107.7
C-H	C=C[CH]C1C=C(C)C1 + hydrogen atom, [H]	85.4
C-H	C=CC[C]1C=C(C)C1 + hydrogen atom, [H]	90.3
C-H	C=CCC1[C]=C(C)C1 + hydrogen atom, [H]	111.4
C-H	[CH2]C1=CC(CC=C)C1 + hydrogen atom, [H]	87.3
C-H	C=CCC1[CH]C(C)=C1 + hydrogen atom, [H]	91.8

CC#CC1=CC(CO)C1:

bond	radicals formed	bond dissociation enthalpy (kcal/mol)
C-C	methyl radical, [CH3] + [C]#CC1=CC(CO)C1	123.2
C-C	[C]#CC + OCC1C=[C]C1	140.7
C-C	CC#CC1=C[CH]C1 + [CH2]O	74.2
C-O	[CH2]C1C=C(C#CC)C1 + hydroxyl radical, [OH]	94.1
C-H	[CH2]C#CC1=CC(CO)C1 + hydrogen atom, [H]	87.6
C-H	CC#CC1=[C]C(CO)C1 + hydrogen atom, [H]	111.5
C-H	CC#CC1=C[C](CO)C1 + hydrogen atom, [H]	86.3
C-H	CC#CC1=CC([CH]O)C1 + hydrogen atom, [H]	93.7
O-H	CC#CC1=CC(C[O])C1 + hydrogen atom, [H]	105.6
C-H	CC#CC1=CC(CO)[CH]1 + hydrogen atom, [H]	92.8

CC#CC1=CCC1:

bond	radicals formed	bond dissociation enthalpy (kcal/mol)
C-C	methyl radical, [CH3] + [C]#CC1=CCC1	122.3
C-C	[C]#CC + [C]1=CCC1	140.9
C-H	[CH2]C#CC1=CCC1 + hydrogen atom, [H]	87.3
C-H	CC#CC1=[C]CC1 + hydrogen atom, [H]	112.1
C-H	CC#CC1=C[CH]C1 + hydrogen atom, [H]	86.6
C-H	CC#CC1=CC[CH]1 + hydrogen atom, [H]	92.3

CC(=O)C1=CCC1:

bond	radicals formed	bond dissociation enthalpy (kcal/mol)
C-C	methyl radical, [CH3] + O=[C]C1=CCC1	85.1
C-C	acetyl radical, C[C]=O + [C]1=CCC1	98.5
C-H	[CH2]C(=O)C1=CCC1 + hydrogen atom, [H]	96.3
C-H	CC(=O)C1=[C]CC1 + hydrogen atom, [H]	111.3
C-H	CC(=O)C1=C[CH]C1 + hydrogen atom, [H]	87.3
C-H	CC(=O)C1=CC[CH]1 + hydrogen atom, [H]	93.1

CC(=O)C1C=C(F)C1:

bond	radicals formed	bond dissociation enthalpy (kcal/mol)
C-C	methyl radical, [CH3] + O=[C]C1C=C(F)C1	84.6
C-C	acetyl radical, C[C]=O + FC1=C[CH]C1	77.2
C-F	CC(=O)C1C=[C]C1 + fluorine atom, [F]	127.4
C-H	[CH2]C(=O)C1C=C(F)C1 + hydrogen atom, [H]	96.4
C-H	CC(=O)[C]1C=C(F)C1 + hydrogen atom, [H]	85.4
C-H	CC(=O)C1[C]=C(F)C1 + hydrogen atom, [H]	115.6
C-H	CC(=O)C1[CH]C(F)=C1 + hydrogen atom, [H]	91.9